# Computed geometry (isolated molecules, Å, at the energy minimum)

22
C6H13NOS
H 0.942 -3.350 1.215
H -1.061 0.175 1.168
H -0.595 -2.042 -0.105
H -1.160 -0.131 -1.340
H -2.707 1.650 2.104
C -0.323 0.385 -0.848
C -0.798 0.972 0.462
H 0.889 -1.245 -2.632
H -1.645 3.044 1.809
C 1.270 -2.421 0.774
N 0.808 -0.505 -0.634
C 0.431 -1.702 0.022
H 0.007 1.563 0.915
H -3.267 2.993 1.083
C -2.405 2.395 1.362
H -0.006 1.195 -1.505
H 2.372 -1.429 -1.675
O -1.920 1.779 0.192
H 2.807 -0.737 0.657
S 2.925 -1.986 1.135
H 1.907 0.168 -2.280
C 1.530 -0.771 -1.878

Structure: COCCN(C)/C=C\S